Reaction enthalpies from bond strengths (calculated, isolated molecules, 298.15 K, bond dissociation enthalpies in kcal/mol, ±0.6 kcal/mol)

NC(=O)Cc1cccc(F)c1 + CCl → CF + NC(=O)Cc1cccc(Cl)c1; broken F-C in NC(=O)Cc1cccc(F)c1 126.3, C-Cl in CCl 83.6; formed F-C in CF 110.3, C-Cl in NC(=O)Cc1cccc(Cl)c1 96.7; ΔH 209.9 - 207.0 = 2.9 kcal/mol

NCCc1cccc(S)c1 + CCl → C + NCCc1ccc(Cl)c(S)c1; broken H-C in NCCc1cccc(S)c1 113.2, C-Cl in CCl 83.6; formed H-C in C 104.7, C-Cl in NCCc1ccc(Cl)c(S)c1 97.3; ΔH 196.8 - 202.0 = -5.2 kcal/mol

NCc1cccc(C2CO2)c1 + S → SC1CO1 + NCc1ccccc1; broken C-C in NCc1cccc(C2CO2)c1 109.7, S-H in S 90.9; formed C-S in SC1CO1 79.0, C-H in NCc1ccccc1 112.5; ΔH 200.6 - 191.5 = 9.1 kcal/mol

Nc1ccc(-c2cccc(CCO)c2)cc1 + Cl → OCCl + Cc1cccc(-c2ccc(N)cc2)c1; broken C-C in Nc1ccc(-c2cccc(CCO)c2)cc1 75.9, Cl-H in Cl 103.0; formed C-Cl in OCCl 83.2, C-H in Cc1cccc(-c2ccc(N)cc2)c1 89.6; ΔH 178.9 - 172.8 = 6.1 kcal/mol